Distorted molecules: calculated positions (Å) and forces (kcal/mol/Å, ±0.2); atoms in the order of the SMILES, hydrogens last

C#CC[C@@H](C)OC(=O)COc1ccccc1:

Energy above the relaxed shape: 256.5 kcal/mol

| atom | x (Å) | y (Å) | z (Å) | Fx (kcal/mol/Å) | Fy (kcal/mol/Å) | Fz (kcal/mol/Å) |
| --- | --- | --- | --- | --- | --- | --- |
| C1 | -0.131 | 1.991 | 1.487 | -11.1 | 143.2 | -72.6 |
| C2 | 0.210 | 0.879 | 1.733 | -10.0 | -74.6 | 74.4 |
| C3 | 0.213 | -0.433 | 2.518 | -11.7 | 49.6 | -340.9 |
| C4 | -0.828 | -1.350 | 1.993 | -92.0 | 60.7 | -131.1 |
| C5 | -2.279 | -1.056 | 2.196 | -13.8 | 51.8 | 76.4 |
| O6 | -0.948 | -1.556 | 0.408 | 77.5 | 11.4 | 19.7 |
| C7 | 0.265 | -2.217 | -0.175 | -145.9 | 93.1 | -8.9 |
| O8 | 0.806 | -2.967 | 0.515 | 75.1 | -51.2 | 18.7 |
| C9 | 0.110 | -1.937 | -1.752 | 69.7 | -254.0 | 93.1 |
| O10 | -0.628 | -0.997 | -2.135 | 8.9 | 159.7 | -20.7 |
| C11 | 0.130 | 0.205 | -1.861 | 22.9 | 101.5 | -62.9 |
| C12 | -0.351 | 1.526 | -2.578 | -76.7 | -283.9 | 57.8 |
| C13 | 0.354 | 2.495 | -2.220 | 13.1 | 279.8 | -61.3 |
| C14 | 1.585 | 2.590 | -1.718 | 40.2 | 29.8 | 41.3 |
| C15 | 2.049 | 1.434 | -1.106 | 249.0 | 384.1 | 12.0 |
| C16 | 1.619 | 0.386 | -1.310 | -300.0 | -457.0 | -71.7 |
| H17 | -0.209 | 3.071 | 0.927 | 3.2 | -80.6 | 44.3 |
| H18 | 0.146 | -0.446 | 3.398 | -17.1 | 19.3 | 295.6 |
| H19 | 1.070 | -0.867 | 2.180 | 63.9 | -34.6 | -5.2 |
| H20 | -0.642 | -2.251 | 2.268 | 31.0 | -132.6 | 48.3 |
| H21 | -2.347 | -0.855 | 3.285 | -4.8 | -16.1 | 4.2 |
| H22 | -2.573 | -0.052 | 1.957 | 8.0 | 16.2 | -27.2 |
| H23 | -3.166 | -1.635 | 1.958 | 20.5 | -22.5 | -11.1 |
| H24 | 1.162 | -2.289 | -2.074 | -32.1 | 34.5 | -18.3 |
| H25 | -0.522 | -2.955 | -1.821 | 27.3 | 41.0 | -13.3 |
| H26 | -1.351 | 1.344 | -2.928 | -2.3 | 22.8 | -13.5 |
| H27 | -0.058 | 3.610 | -2.720 | 25.1 | -66.8 | 31.7 |
| H28 | 2.248 | 3.491 | -1.775 | -26.8 | -19.8 | 5.0 |
| H29 | 3.162 | 1.469 | -1.070 | -13.5 | 0.6 | 31.5 |
| H30 | 1.962 | -0.571 | -0.986 | 22.5 | -5.3 | 4.5 |

Cc1ccc([C@@H]2C[C@@H]2/C=C/O)cc1:

Energy above the relaxed shape: 8.7 kcal/mol

| atom | x (Å) | y (Å) | z (Å) | Fx (kcal/mol/Å) | Fy (kcal/mol/Å) | Fz (kcal/mol/Å) |
| --- | --- | --- | --- | --- | --- | --- |
| C1 | 0.139 | 1.616 | -3.803 | 1.2 | -0.1 | -0.7 |
| C2 | 0.410 | 1.193 | -2.387 | -0.9 | 1.8 | -10.6 |
| C3 | -0.263 | 1.789 | -1.320 | 5.1 | 1.8 | -56.0 |
| C4 | 0.017 | 1.333 | -0.094 | -75.1 | 65.6 | 118.1 |
| C5 | 0.876 | 0.361 | 0.272 | 36.2 | -38.4 | -10.2 |
| C6 | 1.109 | -0.053 | 1.683 | -3.0 | 3.8 | 0.3 |
| C7 | 1.351 | -1.490 | 2.039 | -1.0 | 0.4 | -1.0 |
| C8 | 0.048 | -0.838 | 2.432 | 0.1 | 0.0 | 0.2 |
| C9 | -1.200 | -1.227 | 1.752 | 0.3 | -0.4 | -0.8 |
| C10 | -2.381 | -1.249 | 2.367 | -0.5 | 0.1 | 0.6 |
| O11 | -3.576 | -1.592 | 1.803 | 0.5 | -0.2 | -0.7 |
| C12 | 1.551 | -0.232 | -0.792 | 7.1 | -7.3 | -0.7 |
| C13 | 1.320 | 0.179 | -2.102 | 0.6 | -0.5 | 0.7 |
| H14 | 0.995 | 1.411 | -4.443 | -0.4 | 0.0 | -0.3 |
| H15 | -0.719 | 1.081 | -4.213 | 0.0 | -0.1 | 0.1 |
| H16 | -0.081 | 2.681 | -3.859 | 0.1 | -0.4 | 0.1 |
| H17 | -0.973 | 2.583 | -1.516 | 0.6 | -1.2 | 4.7 |
| H18 | -0.576 | 1.848 | 0.800 | 28.5 | -24.7 | -42.5 |
| H19 | 1.637 | 0.676 | 2.286 | -0.2 | 0.1 | -0.3 |
| H20 | 1.300 | -2.212 | 1.236 | 0.0 | -0.1 | 0.1 |
| H21 | 2.066 | -1.719 | 2.814 | 0.3 | 0.3 | -0.1 |
| H22 | -0.065 | -0.589 | 3.479 | 0.1 | 0.1 | -0.2 |
| H23 | -1.138 | -1.494 | 0.701 | 0.0 | 0.2 | 0.2 |
| H24 | -2.502 | -0.987 | 3.409 | 0.0 | -0.1 | -0.2 |
| H25 | -3.426 | -1.808 | 0.879 | -0.2 | 0.2 | 0.7 |
| H26 | 2.269 | -1.016 | -0.593 | 0.8 | -0.9 | -1.3 |
| H27 | 1.862 | -0.293 | -2.911 | 0.0 | 0.0 | -0.2 |

C=CCCC(=O)C[S@@](C)=O:

Energy above the relaxed shape: 3.7 kcal/mol

| atom | x (Å) | y (Å) | z (Å) | Fx (kcal/mol/Å) | Fy (kcal/mol/Å) | Fz (kcal/mol/Å) |
| --- | --- | --- | --- | --- | --- | --- |
| C1 | 2.676 | -0.390 | -0.331 | -0.9 | -0.8 | -0.3 |
| C2 | 1.642 | -1.208 | -0.531 | 0.5 | 0.5 | 0.3 |
| C3 | 0.860 | -1.864 | 0.565 | 0.1 | 0.4 | 0.0 |
| C4 | -0.588 | -1.385 | 0.578 | -1.0 | -0.4 | 0.1 |
| C5 | -0.733 | 0.031 | 1.075 | -0.3 | 2.7 | 1.5 |
| O6 | 0.114 | 0.598 | 1.731 | 0.9 | -0.4 | 0.3 |
| C7 | -2.003 | 0.753 | 0.688 | -8.1 | 43.9 | 32.9 |
| S8 | -1.952 | 1.388 | -1.026 | -0.3 | 1.4 | 1.1 |
| C9 | -0.404 | 2.287 | -0.903 | 0.6 | -0.3 | -0.2 |
| O10 | -1.712 | 0.235 | -1.927 | 0.0 | -0.1 | 0.3 |
| H11 | 3.203 | 0.059 | -1.160 | 0.2 | 0.2 | -0.3 |
| H12 | 3.012 | -0.153 | 0.669 | 0.2 | 0.2 | 0.3 |
| H13 | 1.311 | -1.409 | -1.545 | -0.1 | -0.1 | 0.0 |
| H14 | 0.863 | -2.945 | 0.417 | 0.0 | -0.3 | 0.0 |
| H15 | 1.325 | -1.657 | 1.528 | 0.1 | 0.0 | 0.1 |
| H16 | -1.038 | -1.439 | -0.416 | 0.0 | -0.1 | -0.3 |
| H17 | -1.205 | -2.008 | 1.235 | 0.3 | 0.2 | -0.3 |
| H18 | -2.870 | 0.094 | 0.696 | -0.9 | 1.2 | 1.1 |
| H19 | -2.183 | 1.698 | 1.401 | 9.1 | -48.5 | -36.6 |
| H20 | -0.273 | 2.785 | -1.860 | 0.0 | 0.1 | -0.2 |
| H21 | -0.475 | 3.020 | -0.101 | -0.1 | 0.1 | 0.1 |
| H22 | 0.414 | 1.593 | -0.720 | -0.3 | 0.2 | 0.0 |

N#CCC(O)CC#N:

Energy above the relaxed shape: 3.1 kcal/mol

| atom | x (Å) | y (Å) | z (Å) | Fx (kcal/mol/Å) | Fy (kcal/mol/Å) | Fz (kcal/mol/Å) |
| --- | --- | --- | --- | --- | --- | --- |
| N1 | 1.981 | 0.771 | 2.610 | -10.6 | -6.7 | -24.7 |
| C2 | 1.603 | 0.565 | 1.525 | 18.1 | 11.8 | 36.1 |
| C3 | 1.063 | 0.366 | 0.206 | -12.6 | -24.8 | -16.4 |
| C4 | -0.445 | -0.089 | 0.347 | 50.5 | -2.3 | -16.2 |
| O5 | -1.165 | 0.881 | 0.989 | -9.1 | 16.8 | 41.4 |
| C6 | -1.060 | -0.252 | -1.003 | -16.4 | 0.0 | -26.9 |
| C7 | -0.392 | -1.233 | -1.865 | -4.1 | 6.7 | 15.6 |
| N8 | 0.164 | -2.041 | -2.469 | 4.8 | -5.7 | -7.4 |
| H9 | 1.663 | -0.386 | -0.339 | -7.7 | 3.8 | 8.1 |
| H10 | 1.136 | 1.277 | -0.375 | -4.1 | 6.9 | 0.8 |
| H11 | -0.443 | -1.044 | 0.851 | -2.1 | -7.9 | 9.2 |
| H12 | -0.829 | 0.950 | 1.912 | -10.6 | 1.0 | -22.5 |
| H13 | -2.108 | -0.540 | -0.901 | 1.4 | -1.8 | 2.1 |
| H14 | -1.078 | 0.705 | -1.522 | 2.3 | 2.4 | 0.6 |

FC(F)/C=C/CBr:

Energy above the relaxed shape: 18.0 kcal/mol

| atom | x (Å) | y (Å) | z (Å) | Fx (kcal/mol/Å) | Fy (kcal/mol/Å) | Fz (kcal/mol/Å) |
| --- | --- | --- | --- | --- | --- | --- |
| F1 | 2.220 | 0.017 | -1.729 | -15.1 | -6.5 | -9.2 |
| C2 | 0.891 | 0.355 | -1.711 | -1.4 | 26.6 | 90.2 |
| F3 | 0.271 | 0.005 | -2.787 | -11.5 | -22.9 | -59.9 |
| C4 | 0.180 | -0.326 | -0.521 | 92.5 | -91.5 | -107.2 |
| C5 | -0.346 | 0.263 | 0.458 | -53.8 | 66.1 | 70.3 |
| C6 | -1.056 | -0.362 | 1.582 | 57.9 | 68.5 | 16.9 |
| Br7 | -0.120 | 0.183 | 3.293 | -11.0 | -3.9 | -15.4 |
| H8 | 0.844 | 1.440 | -1.612 | 3.3 | 2.1 | -1.0 |
| H9 | 0.363 | -1.436 | -0.587 | -15.4 | 24.4 | 5.0 |
| H10 | -0.339 | 1.332 | 0.428 | -3.4 | 15.4 | 4.4 |
| H11 | -2.036 | -0.093 | 1.714 | -49.4 | 19.2 | 5.6 |
| H12 | -0.933 | -1.345 | 1.563 | 7.2 | -97.6 | 0.3 |

CN(C)C[C@@H](C#N)c1ccc(C#N)cc1:

Energy above the relaxed shape: 6.8 kcal/mol

| atom | x (Å) | y (Å) | z (Å) | Fx (kcal/mol/Å) | Fy (kcal/mol/Å) | Fz (kcal/mol/Å) |
| --- | --- | --- | --- | --- | --- | --- |
| C1 | 2.064 | 2.017 | 0.857 | -23.0 | -67.0 | 92.1 |
| N2 | 1.337 | 1.396 | -0.194 | -2.0 | 8.0 | -24.1 |
| C3 | 1.564 | 2.212 | -1.375 | -5.3 | -2.3 | -11.1 |
| C4 | 1.728 | 0.020 | -0.417 | 1.5 | 0.5 | 1.7 |
| C5 | 0.632 | -0.759 | -1.179 | 0.0 | 1.4 | -0.3 |
| C6 | 1.180 | -2.054 | -1.592 | -0.4 | 1.4 | 0.7 |
| N7 | 1.639 | -3.073 | -1.886 | 0.5 | -1.1 | -0.3 |
| C8 | -0.619 | -0.917 | -0.344 | 0.7 | -0.6 | -0.1 |
| C9 | -1.553 | 0.117 | -0.320 | -0.8 | 0.4 | 0.3 |
| C10 | -2.681 | 0.028 | 0.482 | 0.1 | -0.1 | 0.0 |
| C11 | -2.879 | -1.105 | 1.273 | -0.1 | -0.2 | 0.2 |
| C12 | -4.044 | -1.199 | 2.106 | 0.7 | 0.1 | -0.4 |
| N13 | -4.983 | -1.271 | 2.780 | -0.4 | -0.1 | 0.2 |
| C14 | -1.951 | -2.145 | 1.253 | 0.4 | 1.0 | -0.9 |
| C15 | -0.826 | -2.046 | 0.444 | -0.5 | -0.8 | 0.7 |
| H16 | 1.823 | 1.375 | 1.838 | 12.9 | 30.3 | -41.3 |
| H17 | 1.701 | 2.980 | 1.111 | -5.2 | 23.4 | -5.4 |
| H18 | 3.132 | 1.980 | 0.797 | 21.5 | 5.3 | -11.7 |
| H19 | 1.208 | 3.224 | -1.190 | 0.0 | -0.8 | -0.1 |
| H20 | 2.629 | 2.261 | -1.646 | -0.2 | -0.4 | 0.2 |
| H21 | 1.016 | 1.814 | -2.228 | -0.1 | 0.9 | -1.6 |
| H22 | 1.873 | -0.468 | 0.547 | 0.1 | 0.5 | 0.6 |
| H23 | 2.675 | -0.057 | -0.973 | -0.3 | 0.1 | 0.2 |
| H24 | 0.383 | -0.213 | -2.091 | 0.0 | -0.3 | 0.4 |
| H25 | -1.393 | 0.998 | -0.924 | 0.0 | 0.1 | -0.1 |
| H26 | -3.406 | 0.828 | 0.500 | 0.0 | -0.1 | 0.0 |
| H27 | -2.114 | -3.022 | 1.861 | 0.0 | -0.4 | 0.2 |
| H28 | -0.115 | -2.862 | 0.420 | -0.1 | 0.4 | 0.0 |